# Enthalpies of homolysis (computed, isolated molecules, 298.15 K, some bonds left out, machine-learned potential, ±0.6 kcal/mol)

## C[Si](C)(C)c1ccncc1[N+](=O)[O-]

bond: radicals formed; enthalpy of homolysis (kcal/mol)
- C-Si: [CH3] + C[Si](C)c1ccncc1[N+](=O)[O-]; 90.5
- C-Si: C[Si](C)C + O=[N+]([O-])c1[c]ccnc1; 106.3
- C-H: [CH2][Si](C)(C)c1ccncc1[N+](=O)[O-] + [H]; 100.7
- C-H: C[Si](C)(C)c1[c]cncc1[N+](=O)[O-] + [H]; 111.4
- C-H: C[Si](C)(C)c1c[c]ncc1[N+](=O)[O-] + [H]; 108.0
- C-H: C[Si](C)(C)c1ccn[c]c1[N+](=O)[O-] + [H]; 108.5
- C-N: C[Si](C)(C)c1[c]cncc1 + O=[N+][O-]; 70.4

## C=CC=NO

- C-C: [CH]=C + [CH]=NO; 111.2
- N-O: C=CC=[N] + [OH]; 63.4
- C-H: [CH]=CC=NO + [H]; 112.0
- C-H: C=[C]C=NO + [H]; 103.0
- C-H: C=C[C]=NO + [H]; 103.6
- O-H: C=CC=N[O] + [H]; 84.0

## Cc1ccc(CPC(N)=O)cc1

- C-C: [CH3] + NC(=O)PCc1cc[c]cc1; 103.3
- C-C: Cc1cc[c]cc1 + [CH2]PC(N)=O; 100.9
- C-P: [CH2]c1ccc(C)cc1 + NC(=O)[PH]; 63.0
- C-P: Cc1ccc(C[PH])cc1 + N[C]=O; 68.1
- C-N: Cc1ccc(CP[C]=O)cc1 + [NH2]; 93.0
- C-H: [CH2]c1ccc(CPC(N)=O)cc1 + [H]; 90.1
- C-H: Cc1[c]cc(CPC(N)=O)cc1 + [H]; 112.4
- C-H: Cc1c[c]c(CPC(N)=O)cc1 + [H]; 113.2
- C-H: Cc1ccc([CH]PC(N)=O)cc1 + [H]; 87.8
- P-H: Cc1ccc(C[P]C(N)=O)cc1 + [H]; 80.3

## CC(C)COC(=O)NCS(C)(=O)=O

- C-C: [CH3] + C[CH]COC(=O)NCS(C)(=O)=O; 89.2
- C-C: C[CH]C + [CH2]OC(=O)NCS(C)(=O)=O; 89.2
- C-O: [CH2]C(C)C + CS(=O)(=O)CNC([O])=O; 92.6
- C-O: CC(C)C[O] + CS(=O)(=O)CN[C]=O; 101.3
- C-N: CC(C)CO[C]=O + CS(=O)(=O)C[NH]; 102.8
- C-N: CC(C)COC([NH])=O + [CH2]S(C)(=O)=O; 99.5
- C-S: [CH2]NC(=O)OCC(C)C + C[S](=O)=O; 66.4
- C-S: CC(C)COC(=O)NC[S](=O)=O + [CH3]; 71.8
- C-H: [CH2]C(C)COC(=O)NCS(C)(=O)=O + [H]; 101.9
- C-H: C[C](C)COC(=O)NCS(C)(=O)=O + [H]; 97.2
- C-H: CC(C)[CH]OC(=O)NCS(C)(=O)=O + [H]; 99.4
- N-H: CC(C)COC(=O)[N]CS(C)(=O)=O + [H]; 109.9
- C-H: CC(C)COC(=O)N[CH]S(C)(=O)=O + [H]; 93.6
- C-H: [CH2]S(=O)(=O)CNC(=O)OCC(C)C + [H]; 104.3